Calculated bonds broken and formed (isolated molecules, 298.15 K, bond dissociation enthalpies in kcal/mol, ±0.6 kcal/mol):

CC(=O)OCC(=S)c1ccc(F)cc1 + Cl (hydrogen chloride) → CC(=O)OC(Cl)C(=S)c1ccc(F)cc1 + [H][H] (hydrogen): ΔH 16.7 kcal/mol
  broken: C-H in CC(=O)OCC(=S)c1ccc(F)cc1 79.7, Cl-H in Cl (hydrogen chloride) 103.0
  formed: C-Cl in CC(=O)OC(Cl)C(=S)c1ccc(F)cc1 61.9, H-H in [H][H] (hydrogen) 104.1